Calculated bond lengths and angles of CS(=O)(=O)COC(=O)OCB(O)O (isolated molecules, atoms numbered as in the SMILES, hydrogens last)

bond: length (Å)
C1-S2: 1.760
S2=O3: 1.439
S2=O4: 1.430
S2-C5: 1.794
C5-O6: 1.407
O6-C7: 1.362
C7=O8: 1.192
C7-O9: 1.325
O9-C10: 1.452
C10-B11: 1.585
B11-O12: 1.361
B11-O13: 1.348

angle: value (degrees)
C1-S2-O3: 107.2
C1-S2-O4: 110.1
C1-S2-C5: 103.4
O3-S2-O4: 120.4
O3-S2-C5: 108.2
O4-S2-C5: 106.4
S2-C5-O6: 111.1
C5-O6-C7: 119.8
O6-C7-O8: 120.3
O6-C7-O9: 111.6
O8-C7-O9: 128.1
C7-O9-C10: 116.6
O9-C10-B11: 109.7
C10-B11-O12: 115.6